Conformers (calculated, gas phase, atoms numbered as in the SMILES, hydrogens last, ±0.1 kcal/mol):

OB(O)/C=C/C=C\C=C\c1ccncc1:

conformer  shape                                                                                      ΔE (kcal/mol)
1          H16-O1-B2-O3 0°; O1-B2-O3-H17 180°; O1-B2-C4-C5 -1°; C4-C5-C6-C7 -180°; C6-C7-C8-C9 179°   0.00
2          H16-O1-B2-O3 0°; O1-B2-O3-H17 0°; O1-B2-C4-C5 0°; C4-C5-C6-C7 -180°; C6-C7-C8-C9 -180°     2.42
3          H16-O1-B2-O3 179°; O1-B2-O3-H17 -1°; O1-B2-C4-C5 176°; C4-C5-C6-C7 -40°; C6-C7-C8-C9 173°  3.17
4          H16-O1-B2-O3 -1°; O1-B2-O3-H17 0°; O1-B2-C4-C5 -1°; C4-C5-C6-C7 -172°; C6-C7-C8-C9 37°     5.98

O/C=C/C=C/C=C\OC(F)(F)F:

conformer  shape                                                                                       ΔE (kcal/mol)
1          H13-O1-C2-C3 0°; C2-C3-C4-C5 180°; C4-C5-C6-C7 180°; C6-C7-O8-C9 180°; C7-O8-C9-F10 61°     0.00
2          H13-O1-C2-C3 180°; C2-C3-C4-C5 180°; C4-C5-C6-C7 180°; C6-C7-O8-C9 179°; C7-O8-C9-F10 180°  1.03
3          H13-O1-C2-C3 0°; C2-C3-C4-C5 180°; C4-C5-C6-C7 1°; C6-C7-O8-C9 179°; C7-O8-C9-F10 -60°      2.46
4          H13-O1-C2-C3 -3°; C2-C3-C4-C5 -32°; C4-C5-C6-C7 179°; C6-C7-O8-C9 -176°; C7-O8-C9-F10 59°   3.22
5          H13-O1-C2-C3 -172°; C2-C3-C4-C5 32°; C4-C5-C6-C7 180°; C6-C7-O8-C9 173°; C7-O8-C9-F10 61°   4.05

19
O/C=C/C=C/C=C\OC(F)(F)F conformer 1, 0.00 kcal/mol
O 1.903 -0.263 4.670
C 1.432 0.408 3.591
C 0.992 -0.137 2.448
C 0.510 0.669 1.352
C 0.062 0.172 0.182
C -0.410 1.017 -0.891
C -0.862 0.585 -2.069
O -0.901 -0.779 -2.332
C -1.374 -1.125 -3.541
F -0.639 -0.622 -4.535
F -1.354 -2.440 -3.627
F -2.625 -0.704 -3.735
H 1.873 -1.206 4.492
H 1.449 1.477 3.751
H 0.994 -1.216 2.330
H 0.514 1.745 1.496
H 0.050 -0.899 0.022
H -0.404 2.089 -0.745
H -1.209 1.228 -2.861

19
O/C=C/C=C/C=C\OC(F)(F)F conformer 2, 1.03 kcal/mol
O 3.831 -1.446 -2.796
C 3.334 -0.754 -1.735
C 2.026 -0.747 -1.455
C 1.491 -0.017 -0.332
C 0.183 0.022 -0.009
C -0.318 0.765 1.124
C -1.599 0.842 1.490
O -2.567 0.171 0.752
C -3.827 0.293 1.203
F -4.617 -0.394 0.402
F -4.238 1.563 1.220
F -3.968 -0.175 2.445
H 4.780 -1.330 -2.836
H 4.050 -0.211 -1.128
H 1.348 -1.305 -2.090
H 2.197 0.530 0.284
H -0.534 -0.520 -0.613
H 0.387 1.311 1.737
H -1.958 1.403 2.338

19
O/C=C/C=C/C=C\OC(F)(F)F conformer 3, 2.46 kcal/mol
O -2.058 -3.324 2.281
C -1.305 -2.413 1.617
C -1.734 -1.244 1.119
C -0.849 -0.341 0.422
C -1.259 0.839 -0.088
C -0.463 1.817 -0.809
C 0.830 1.784 -1.143
O 1.630 0.705 -0.795
C 2.911 0.772 -1.206
F 3.013 0.850 -2.532
F 3.547 1.831 -0.704
F 3.524 -0.321 -0.798
H -2.960 -3.000 2.343
H -0.279 -2.738 1.523
H -2.774 -0.958 1.236
H 0.182 -0.649 0.316
H -2.301 1.107 0.043
H -0.976 2.710 -1.137
H 1.321 2.574 -1.688

19
O/C=C/C=C/C=C\OC(F)(F)F conformer 4, 3.22 kcal/mol
O 2.410 2.536 2.762
C 1.730 1.536 2.147
C 0.660 0.896 2.635
C -0.047 -0.147 1.903
C -0.183 -0.198 0.565
C -0.838 -1.296 -0.112
C -1.011 -1.386 -1.431
O -0.536 -0.373 -2.255
C -0.831 -0.496 -3.561
F -2.146 -0.545 -3.781
F -0.309 -1.602 -4.096
F -0.336 0.550 -4.191
H 1.970 2.750 3.589
H 2.170 1.288 1.192
H 0.314 1.138 3.634
H -0.497 -0.937 2.496
H 0.198 0.610 -0.047
H -1.220 -2.116 0.481
H -1.497 -2.210 -1.928

O/C=C/C=C\C=C/OC(F)(F)F:

conformer  shape                                                                                        ΔE (kcal/mol)
1          H13-O1-C2-C3 0°; C2-C3-C4-C5 -180°; C4-C5-C6-C7 180°; C6-C7-O8-C9 -180°; C7-O8-C9-F10 60°    0.00
2          H13-O1-C2-C3 -1°; C2-C3-C4-C5 -177°; C4-C5-C6-C7 50°; C6-C7-O8-C9 -156°; C7-O8-C9-F10 63°    2.87
3          H13-O1-C2-C3 2°; C2-C3-C4-C5 40°; C4-C5-C6-C7 -172°; C6-C7-O8-C9 -177°; C7-O8-C9-F10 180°    2.97
4          H13-O1-C2-C3 -1°; C2-C3-C4-C5 -179°; C4-C5-C6-C7 49°; C6-C7-O8-C9 177°; C7-O8-C9-F10 -59°    3.07
5          H13-O1-C2-C3 174°; C2-C3-C4-C5 -41°; C4-C5-C6-C7 171°; C6-C7-O8-C9 -165°; C7-O8-C9-F10 -59°  3.99

19
O/C=C/C=C\C=C/OC(F)(F)F conformer 1, 0.00 kcal/mol
O 1.721 3.265 -3.161
C 0.669 2.847 -2.418
C 0.645 1.779 -1.608
C -0.541 1.430 -0.859
C -0.684 0.386 -0.015
C 0.347 -0.582 0.292
C 0.195 -1.610 1.129
O -1.021 -1.804 1.770
C -1.078 -2.860 2.601
F -0.188 -2.773 3.591
F -2.287 -2.903 3.123
F -0.844 -4.013 1.971
H 2.463 2.671 -3.019
H -0.189 3.492 -2.549
H 1.536 1.169 -1.517
H -1.396 2.081 -0.998
H -1.636 0.251 0.478
H 1.321 -0.499 -0.168
H 0.966 -2.329 1.356

19
O/C=C/C=C\C=C/OC(F)(F)F conformer 2, 2.87 kcal/mol
O 2.875 1.190 1.475
C 2.488 0.038 0.876
C 1.224 -0.360 0.678
C 0.921 -1.617 0.032
C -0.304 -2.084 -0.271
C -1.574 -1.389 -0.050
C -1.886 -0.142 -0.397
O -0.986 0.643 -1.106
C -1.150 1.970 -0.990
F -0.978 2.390 0.271
F -0.255 2.564 -1.752
F -2.365 2.374 -1.365
H 2.094 1.691 1.723
H 3.338 -0.548 0.557
H 0.408 0.264 1.019
H 1.769 -2.253 -0.196
H -0.382 -3.084 -0.677
H -2.385 -1.953 0.395
H -2.852 0.306 -0.222

19
O/C=C/C=C\C=C/OC(F)(F)F conformer 3, 2.97 kcal/mol
O -1.247 -3.938 -0.086
C -0.447 -2.843 -0.050
C 0.441 -2.553 0.909
C 1.295 -1.369 0.906
C 0.958 -0.115 0.543
C -0.374 0.328 0.183
C -0.657 1.531 -0.318
O 0.371 2.426 -0.583
C -0.010 3.636 -1.030
F 1.074 4.357 -1.228
F -0.795 4.273 -0.159
F -0.688 3.560 -2.178
H -1.100 -4.459 0.708
H -0.590 -2.221 -0.922
H 0.590 -3.270 1.710
H 2.313 -1.527 1.242
H 1.732 0.640 0.551
H -1.213 -0.331 0.352
H -1.652 1.874 -0.552

19
O/C=C/C=C\C=C/OC(F)(F)F conformer 4, 3.07 kcal/mol
O -0.141 2.975 2.005
C -0.073 2.678 0.685
C 0.332 1.515 0.156
C 0.376 1.320 -1.276
C 0.735 0.196 -1.923
C 1.103 -1.084 -1.317
C 0.441 -1.761 -0.381
O -0.745 -1.271 0.147
C -1.360 -2.072 1.035
F -1.672 -3.261 0.519
F -2.467 -1.475 1.425
F -0.601 -2.305 2.112
H 0.141 2.210 2.513
H -0.397 3.509 0.075
H 0.645 0.708 0.807
H 0.130 2.185 -1.881
H 0.806 0.237 -3.003
H 1.981 -1.588 -1.701
H 0.764 -2.716 0.004

O/C=C/C=C\C=C\OC(F)(F)F:

conformer  shape                                                                                         ΔE (kcal/mol)
1          H13-O1-C2-C3 180°; C2-C3-C4-C5 180°; C4-C5-C6-C7 -180°; C6-C7-O8-C9 180°; C7-O8-C9-F10 180°   0.00
2          H13-O1-C2-C3 -180°; C2-C3-C4-C5 180°; C4-C5-C6-C7 -180°; C6-C7-O8-C9 1°; C7-O8-C9-F10 -61°    1.26
3          H13-O1-C2-C3 0°; C2-C3-C4-C5 176°; C4-C5-C6-C7 -43°; C6-C7-O8-C9 -174°; C7-O8-C9-F10 58°      1.77
4          H13-O1-C2-C3 2°; C2-C3-C4-C5 43°; C4-C5-C6-C7 -174°; C6-C7-O8-C9 174°; C7-O8-C9-F10 61°       2.20
5          H13-O1-C2-C3 180°; C2-C3-C4-C5 -176°; C4-C5-C6-C7 41°; C6-C7-O8-C9 -177°; C7-O8-C9-F10 -179°  2.93

19
O/C=C/C=C\C=C\OC(F)(F)F conformer 1, 0.00 kcal/mol
O -0.535 4.597 0.506
C -0.691 3.456 1.231
C -0.417 2.254 0.711
C -0.586 1.046 1.488
C -0.346 -0.215 1.072
C 0.129 -0.589 -0.242
C 0.341 -1.862 -0.575
O 0.793 -2.167 -1.851
C 0.988 -3.474 -2.102
F 1.412 -3.593 -3.343
F -0.131 -4.189 -1.961
F 1.896 -4.015 -1.286
H -0.781 5.350 1.043
H -1.048 3.571 2.247
H -0.064 2.206 -0.310
H -0.943 1.179 2.502
H -0.522 -1.023 1.772
H 0.321 0.172 -0.987
H 0.184 -2.702 0.085

19
O/C=C/C=C\C=C\OC(F)(F)F conformer 2, 1.26 kcal/mol
O 1.616 -0.011 3.858
C 1.231 0.942 2.966
C 0.726 0.616 1.771
C 0.321 1.630 0.824
C -0.189 1.419 -0.407
C -0.423 0.120 -1.005
C -0.927 0.026 -2.238
O -1.208 -1.122 -2.961
C -0.984 -2.332 -2.412
F 0.298 -2.525 -2.102
F -1.694 -2.531 -1.303
F -1.337 -3.240 -3.301
H 1.947 0.411 4.651
H 1.357 1.974 3.273
H 0.629 -0.434 1.528
H 0.446 2.658 1.144
H -0.447 2.282 -1.007
H -0.180 -0.767 -0.440
H -1.182 0.884 -2.838

19
O/C=C/C=C\C=C\OC(F)(F)F conformer 3, 1.77 kcal/mol
O 0.809 -3.684 -0.156
C 1.300 -2.589 -0.784
C 1.090 -1.314 -0.429
C 1.694 -0.217 -1.155
C 1.505 1.100 -0.943
C 0.589 1.706 0.023
C -0.655 1.280 0.225
O -1.450 1.923 1.165
C -2.644 1.352 1.397
F -2.525 0.088 1.815
F -3.415 1.325 0.308
F -3.258 2.049 2.331
H 0.282 -3.405 0.597
H 1.900 -2.860 -1.641
H 0.476 -1.097 0.438
H 2.399 -0.497 -1.930
H 2.103 1.791 -1.523
H 0.923 2.575 0.577
H -1.123 0.472 -0.316

19
O/C=C/C=C\C=C\OC(F)(F)F conformer 4, 2.20 kcal/mol
O -2.609 1.379 2.612
C -1.412 0.878 2.216
C -0.229 1.497 2.312
C 1.037 0.907 1.883
C 1.265 0.204 0.756
C 0.315 -0.017 -0.315
C 0.587 -0.826 -1.338
O -0.351 -0.981 -2.349
C 0.046 -1.712 -3.406
F 0.364 -2.964 -3.065
F -0.946 -1.750 -4.271
F 1.119 -1.192 -4.006
H -2.481 2.273 2.942
H -1.515 -0.123 1.824
H -0.189 2.470 2.792
H 1.878 1.061 2.547
H 2.257 -0.208 0.612
H -0.633 0.504 -0.302
H 1.496 -1.400 -1.443

O/C=C/C=C/C=C/c1ccco1:

conformer  shape                                                                       ΔE (kcal/mol)
1          H13-O1-C2-C3 0°; C2-C3-C4-C5 180°; C4-C5-C6-C7 180°; C6-C7-C8-C9 -180°      0.00
2          H13-O1-C2-C3 179°; C2-C3-C4-C5 -180°; C4-C5-C6-C7 -180°; C6-C7-C8-C9 -179°  0.98
3          H13-O1-C2-C3 0°; C2-C3-C4-C5 -180°; C4-C5-C6-C7 180°; C6-C7-C8-C9 0°        1.19
4          H13-O1-C2-C3 -179°; C2-C3-C4-C5 -180°; C4-C5-C6-C7 -180°; C6-C7-C8-C9 0°    2.19
5          H13-O1-C2-C3 3°; C2-C3-C4-C5 31°; C4-C5-C6-C7 -179°; C6-C7-C8-C9 -179°      3.16

O/C=C/C=C/C=C\c1ccco1:

conformer  shape                                                                      ΔE (kcal/mol)
1          H13-O1-C2-C3 0°; C2-C3-C4-C5 180°; C4-C5-C6-C7 -180°; C6-C7-C8-C9 180°     0.00
2          H13-O1-C2-C3 179°; C2-C3-C4-C5 180°; C4-C5-C6-C7 -180°; C6-C7-C8-C9 180°   1.06
3          H13-O1-C2-C3 0°; C2-C3-C4-C5 -180°; C4-C5-C6-C7 175°; C6-C7-C8-C9 -23°     1.08
4          H13-O1-C2-C3 -179°; C2-C3-C4-C5 -180°; C4-C5-C6-C7 175°; C6-C7-C8-C9 -23°  2.04
5          H13-O1-C2-C3 3°; C2-C3-C4-C5 30°; C4-C5-C6-C7 180°; C6-C7-C8-C9 180°       3.14